Reaction enthalpies from bond strengths (calculated, gas phase, 298.15 K, bond dissociation enthalpies in kJ/mol, ±2 kJ/mol):

C=CN1CCN(C)CC1 + methane, C → CN1CCN(C)CC1 + ethylene, C=C
Broken: N-C in C=CN1CCN(C)CC1 406.7, C-H in methane, C 438.0
Formed: N-C in CN1CCN(C)CC1 338.1, C-H in ethylene, C=C 462.1
ΔH = 844.7 - 800.2 = 44.5 kJ/mol